Geometry (computed, gas phase, Å, at the energy minimum)

OCC[C@@H]1C[N@]1[C@@H]1CO1, C6H11NO2:

Rotational constants (GHz): 4.154, 0.864, 0.800

20
C6H11NO2
O -1.8996 -2.6683 0.0647
C -1.2440 -1.8655 1.0401
C -1.0171 -0.4956 0.4376
C -0.0918 -0.5645 -0.7488
C 1.3704 -0.3649 -0.5721
N 0.5685 0.6334 -1.2758
C 0.3453 1.8758 -0.6306
C 1.4607 2.7271 -0.2497
O 0.6804 2.0568 0.7567
H -2.0270 -3.5459 0.4264
H -0.2852 -2.3109 1.3223
H -1.8591 -1.7749 1.9388
H -1.9847 -0.0920 0.1305
H -0.6061 0.1648 1.2002
H -0.4139 -1.2383 -1.5308
H 1.7019 -0.1018 0.4245
H 2.0761 -0.9032 -1.1876
H -0.5986 2.3276 -0.9080
H 2.4630 2.3361 -0.3752
H 1.3608 3.8042 -0.2631

N#Cc1ccc([C@@H](C=O)/C=C/[N+](=O)[O-])cc1, C11H8N2O3:

Rotational constants (GHz): 0.800, 0.287, 0.235

24
C11H8N2O3
N 4.9565 1.6927 -1.4689
C 3.8849 1.4646 -1.0940
C 2.5573 1.1840 -0.6283
C 1.5328 0.9471 -1.5473
C 0.2513 0.6794 -1.0912
C -0.0223 0.6444 0.2780
C -1.4232 0.3458 0.7568
C -2.4028 1.2890 0.0713
O -3.3533 0.9247 -0.5701
C -1.8554 -1.0807 0.5996
C -1.0379 -2.0675 0.2588
N -1.5373 -3.4339 0.1596
O -0.7122 -4.2725 -0.1808
O -2.7096 -3.6594 0.4145
C 1.0067 0.8840 1.1855
C 2.2943 1.1520 0.7410
H 1.7459 0.9754 -2.6056
H -0.5411 0.4892 -1.8036
H -1.4763 0.5998 1.8227
H -2.1693 2.3600 0.1981
H -2.8955 -1.3122 0.7864
H 0.0110 -1.9990 0.0253
H 0.8027 0.8577 2.2474
H 3.0927 1.3354 1.4446

C=C/C=C(/CCl)C(=O)c1ccccc1, C12H11ClO:

Rotational constants (GHz): 0.723, 0.462, 0.370

25
C12H11ClO
C 0.3879 3.1089 1.5123
C 0.1069 1.8246 1.2581
C -1.2554 1.3572 1.0698
C -1.6440 0.0940 0.8202
C -3.0870 -0.2652 0.7396
Cl -3.5131 -0.7364 -0.9455
C -0.7044 -1.0736 0.7297
O -0.8976 -2.0319 1.4552
C 0.4104 -1.0602 -0.2542
C 1.4580 -1.9689 -0.0874
C 2.4984 -2.0027 -1.0033
C 2.4880 -1.1432 -2.1004
C 1.4392 -0.2479 -2.2773
C 0.4033 -0.1993 -1.3515
H 1.4036 3.4450 1.6548
H -0.3989 3.8485 1.5832
H 0.9115 1.1036 1.1959
H -2.0305 2.1097 1.1804
H -3.7264 0.5702 1.0037
H -3.3086 -1.1292 1.3584
H 1.4355 -2.6360 0.7624
H 3.3148 -2.6977 -0.8685
H 3.2963 -1.1747 -2.8174
H 1.4278 0.4120 -3.1328
H -0.4155 0.4934 -1.4851

CO[C@@H]1CC[C@@H](N)[C@H](C(C)C)C1, C10H21NO:

Rotational constants (GHz): 1.306, 0.603, 0.462

33
C10H21NO
C 1.2334 -3.6899 1.3422
O 0.8816 -2.8146 0.2962
C 0.5082 -1.5229 0.7471
C -0.8808 -1.5040 1.3683
C -1.2845 -0.0784 1.7219
C -1.2331 0.8371 0.5068
N -1.6117 2.1864 0.9246
C 0.1759 0.8337 -0.0916
C 0.3409 1.8220 -1.2587
C 1.7883 1.8924 -1.7362
C -0.5877 1.5389 -2.4364
C 0.5696 -0.5990 -0.4542
H 1.5503 -4.6231 0.8850
H 0.3936 -3.8948 2.0106
H 2.0597 -3.2819 1.9333
H 1.2393 -1.1838 1.4966
H -1.5795 -1.9252 0.6404
H -0.9179 -2.1335 2.2579
H -2.2923 -0.0695 2.1448
H -0.6157 0.3295 2.4849
H -1.9219 0.4248 -0.2455
H -2.5016 2.1562 1.4063
H -1.7416 2.7893 0.1228
H 0.8453 1.1824 0.7048
H 0.0945 2.8112 -0.8629
H 2.4723 2.0477 -0.9011
H 1.9185 2.7166 -2.4376
H 2.0834 0.9771 -2.2496
H -1.6387 1.5553 -2.1471
H -0.3780 0.5648 -2.8795
H -0.4467 2.2900 -3.2140
H -0.1022 -1.0001 -1.2181
H 1.5790 -0.6348 -0.8619

CO[C@@H]1CC[C@H](N)[C@@H](C(C)C)C1, C10H21NO:

Rotational constants (GHz): 1.138, 0.748, 0.551

33
C10H21NO
C -0.4600 3.0242 1.2734
O -1.1055 1.7879 1.4650
C -1.5770 1.2016 0.2589
C -2.4361 0.0174 0.6609
C -1.5883 -1.0755 1.3001
C -0.4386 -1.5246 0.3972
N 0.3873 -2.5725 0.9971
C 0.4328 -0.3242 0.0103
C 1.6628 -0.7090 -0.8292
C 1.3070 -1.3329 -2.1741
C 2.6006 0.4786 -1.0245
C -0.4411 0.7434 -0.6510
H -1.0842 3.7072 0.6880
H -0.2920 3.4525 2.2577
H 0.5040 2.9142 0.7692
H -2.1884 1.9441 -0.2708
H -3.2143 0.3538 1.3460
H -2.9292 -0.3689 -0.2350
H -2.2116 -1.9383 1.5465
H -1.1656 -0.7025 2.2365
H -0.8667 -1.9453 -0.5194
H 0.8037 -2.2201 1.8526
H -0.1961 -3.3537 1.2707
H 0.8114 0.1021 0.9491
H 2.1979 -1.4650 -0.2533
H 0.7582 -0.6330 -2.8065
H 0.7045 -2.2320 -2.0522
H 2.2139 -1.6141 -2.7100
H 3.5425 0.1504 -1.4642
H 2.8258 0.9668 -0.0747
H 2.1742 1.2263 -1.6948
H -0.8938 0.3428 -1.5624
H 0.1619 1.5981 -0.9572

N=C(O)Cc1ccc(Cl)cc1, C8H8ClNO:

Rotational constants (GHz): 3.216, 0.400, 0.393

19
C8H8ClNO
N -1.6306 -1.5648 1.2982
C -0.4068 -1.8451 1.4498
O -0.0426 -2.8696 2.2517
C 0.8105 -1.1901 0.8476
C 0.4902 -0.0162 -0.0296
C 0.3804 1.2634 0.5125
C 0.0579 2.3551 -0.2841
C -0.1584 2.1591 -1.6413
Cl -0.5494 3.5134 -2.6452
C -0.0604 0.8953 -2.2067
C 0.2630 -0.1852 -1.3943
H -1.7427 -0.7754 0.6703
H -0.8632 -3.2404 2.5977
H 1.4611 -0.8925 1.6711
H 1.3513 -1.9570 0.2911
H 0.5508 1.4113 1.5707
H -0.0215 3.3464 0.1364
H -0.2312 0.7645 -3.2647
H 0.3416 -1.1722 -1.8311